Reaction enthalpies from bond strengths (calculated, isolated molecules, 298.15 K, bond dissociation enthalpies in kcal/mol, from a machine-learned potential, ±0.5 kcal/mol):

CC(=O)ONCB(O)O + CCl → CB(O)O + CC(=O)ONCCl: ΔH -3.6 kcal/mol
  broken: B-C in CC(=O)ONCB(O)O 100.5, C-Cl in CCl 83.6
  formed: B-C in CB(O)O 105.3, C-Cl in CC(=O)ONCCl 82.4